Calculated bonds broken and formed (gas phase, 298.15 K, bond dissociation enthalpies in kJ/mol, machine-learned potential, ±2 kJ/mol)

CC(=O)c1ccc(S)[nH]1 + N (ammonia) -> NC(=O)c1ccc(S)[nH]1 + C (methane): ΔH -41.0 kJ/mol
  broken: C-C in CC(=O)c1ccc(S)[nH]1 365.8, N-H in N (ammonia) 448.6
  formed: C-N in NC(=O)c1ccc(S)[nH]1 417.4, C-H in C (methane) 438.0

CC(C)(C)c1ccc([N+](=O)[O-])[nH]1 + N (ammonia) -> Nc1ccc([N+](=O)[O-])[nH]1 + CC(C)C (isobutane): ΔH 37.9 kJ/mol
  broken: C-C in CC(C)(C)c1ccc([N+](=O)[O-])[nH]1 456.5, N-H in N (ammonia) 448.6
  formed: C-N in Nc1ccc([N+](=O)[O-])[nH]1 462.3, C-H in CC(C)C (isobutane) 404.9